Enthalpies of homolysis, calculated (gas phase, 298.15 K, ±0.5 kcal/mol):

CC(=O)C(=O)CBr:

bond  radicals formed           enthalpy of homolysis (kcal/mol)
C-C   [CH3] + O=[C]C(=O)CBr     83.8
C-C   C[C]=O + O=[C]CBr         72.3
C-C   CC(=O)[C]=O + [CH2]Br     80.6
C-Br  [CH2]C(=O)C(C)=O + [Br]   60.4
C-H   [CH2]C(=O)C(=O)CBr + [H]  95.3
C-H   CC(=O)C(=O)[CH]Br + [H]   89.6

CC(=O)C(=O)CC(C)C:

bond  radicals formed              enthalpy of homolysis (kcal/mol)
C-C   [CH3] + CC(C)CC(=O)[C]=O     84.4
C-C   C[C]=O + CC(C)C[C]=O         73.4
C-C   CC(=O)[C]=O + [CH2]C(C)C     84.4
C-C   [CH2]C(=O)C(C)=O + C[CH]C    81.1
C-C   C[CH]CC(=O)C(C)=O + [CH3]    87.8
C-H   [CH2]C(=O)C(=O)CC(C)C + [H]  95.1
C-H   CC(=O)C(=O)[CH]C(C)C + [H]   90.2
C-H   C[C](C)CC(=O)C(C)=O + [H]    96.2
C-H   [CH2]C(C)CC(=O)C(C)=O + [H]  101.9

CC(=O)C(=O)CC(F)F:

bond  radicals formed              enthalpy of homolysis (kcal/mol)
C-C   [CH3] + O=[C]C(=O)CC(F)F     85.8
C-C   C[C]=O + O=[C]CC(F)F         74.5
C-C   CC(=O)[C]=O + [CH2]C(F)F     84.3
C-C   [CH2]C(=O)C(C)=O + F[CH]F    86.7
C-F   CC(=O)C(=O)C[CH]F + [F]      120.2
C-H   [CH2]C(=O)C(=O)CC(F)F + [H]  95.1
C-H   CC(=O)C(=O)[CH]C(F)F + [H]   95.1
C-H   CC(=O)C(=O)C[C](F)F + [H]    102.1

CC(=O)C(=O)CC1CO1:

bond  radicals formed              enthalpy of homolysis (kcal/mol)
C-C   [CH3] + O=[C]C(=O)CC1CO1     85.7
C-C   C[C]=O + O=[C]CC1CO1         74.0
C-C   CC(=O)[C]=O + [CH2]C1CO1     81.1
C-C   [CH2]C(=O)C(C)=O + [CH]1CO1  88.4
C-H   [CH2]C(=O)C(=O)CC1CO1 + [H]  95.4
C-H   CC(=O)C(=O)[CH]C1CO1 + [H]   89.2
C-H   CC(=O)C(=O)C[C]1CO1 + [H]    102.8
C-H   CC(=O)C(=O)CC1[CH]O1 + [H]   104.0

CC(=O)C(=O)CCCl:

bond  radicals formed             enthalpy of homolysis (kcal/mol)
C-C   [CH3] + O=[C]C(=O)CCCl      85.4
C-C   C[C]=O + O=[C]CCCl          73.8
C-C   CC(=O)[C]=O + [CH2]CCl      83.0
C-C   [CH2]C(=O)C(C)=O + [CH2]Cl  80.9
C-Cl  [CH2]CC(=O)C(C)=O + [Cl]    83.7
C-H   [CH2]C(=O)C(=O)CCCl + [H]   95.1
C-H   CC(=O)C(=O)[CH]CCl + [H]    91.7
C-H   CC(=O)C(=O)C[CH]Cl + [H]    97.6

CC(=O)C(=O)CCF:

bond  radicals formed            enthalpy of homolysis (kcal/mol)
C-C   [CH3] + O=[C]C(=O)CCF      85.3
C-C   C[C]=O + O=[C]CCF          73.9
C-C   CC(=O)[C]=O + [CH2]CF      83.9
C-C   [CH2]C(=O)C(C)=O + [CH2]F  84.0
C-F   [CH2]CC(=O)C(C)=O + [F]    111.7
C-H   [CH2]C(=O)C(=O)CCF + [H]   95.1
C-H   CC(=O)C(=O)[CH]CF + [H]    91.9
C-H   CC(=O)C(=O)C[CH]F + [H]    99.5